Enthalpies of isomers (calculated, gas phase, 298.15 K)

C17H27N3 (±0.3 kcal/mol)

| isomer | ΔH relative to the lowest isomer listed (kcal/mol) |
| --- | --- |
| N#C[C@H]1CC[C@H](/N=C/[C@H]2CCC[C@H]3NCCC[C@H]3C2)C1 | 1.4 |
| N#C[C@H]1CC[C@H](/N=C\[C@@H]2CCC[C@H]3NCCC[C@H]3C2)C1 | 6.6 |
| N#C[C@H]1CC[C@H](/N=C\[C@H]2CCC[C@H]3NCCC[C@H]3C2)C1 | 4.3 |
| N#C[C@H]1CC[C@@H](/N=C/[C@H]2CCC[C@H]3NCCC[C@H]3C2)C1 | 0.0 |

C12H13NO2 (±0.2 kcal/mol)

| isomer | ΔH relative to the lowest isomer listed (kcal/mol) |
| --- | --- |
| CC(=O)NC/C=C\c1cccc(C=O)c1 | 1.2 |
| CC(=O)NC/C=C/c1cccc(C=O)c1 | 0.0 |

C12H13NO (±0.6 kcal/mol)

| isomer | ΔH relative to the lowest isomer listed (kcal/mol) |
| --- | --- |
| C=C(C)C[C@H](C#N)Oc1ccccc1 | 24.8 |
| CCc1coc(Cc2ccccc2)n1 | 0.0 |
| COc1ccc2cccc(CN)c2c1 | 1.1 |
| N#CCC[C@H](CC=O)c1ccccc1 | 5.7 |
| NC(=O)CC#CCCc1ccccc1 | 16.1 |

C6H6ClNO2 (±0.2 kcal/mol)

| isomer | ΔH relative to the lowest isomer listed (kcal/mol) |
| --- | --- |
| N#C/C(O)=C\C(=O)CCCl | 9.3 |
| N#C/C(O)=C/C(=O)CCCl | 0.0 |

C6H12BNO3 (±0.5 kcal/mol)

| isomer | ΔH relative to the lowest isomer listed (kcal/mol) |
| --- | --- |
| O=CN(CB(O)O)CC1CC1 | 8.9 |
| C/N=C(/CB(O)O)CC(C)=O | 0.0 |
| N=C(CB(O)O)OCC1CC1 | 14.5 |
| O=N[C@H](CB(O)O)C1CCC1 | 60.5 |

C8H11Cl (±0.19 kcal/mol)

| isomer | ΔH relative to the lowest isomer listed (kcal/mol) |
| --- | --- |
| C#C[C@H]1CC[C@@H](Cl)[C@@H]1C | 0.2 |
| C#C[C@H]1CC[C@H](Cl)[C@@H]1C | 0.0 |
| C#C[C@H]1CC[C@@H](Cl)[C@H]1C | 2.1 |
| C#C[C@H]1CC[C@H](Cl)[C@H]1C | 0.8 |

C11H12O2 (±0.2 kcal/mol)

| isomer | ΔH relative to the lowest isomer listed (kcal/mol) |
| --- | --- |
| COC(=O)/C(C)=C/c1ccccc1 | 0.0 |
| COC(=O)/C(C)=C\c1ccccc1 | 2.8 |

C5H9FOSi (±0.4 kcal/mol)

| isomer | ΔH relative to the lowest isomer listed (kcal/mol) |
| --- | --- |
| C#CCCO[SiH2]CF | 1.2 |
| CC#CCO[SiH2]CF | 0.0 |